# Conformers, calculated (isolated molecules, atoms numbered as in the SMILES, hydrogens last, ±0.4 kJ/mol)

## O=C(Nc1cnsn1)[C@@H]1CC[C@H]2CCN[C@@H]2N1

| conformer | shape | energy above the lowest (kJ/mol) |
| --- | --- | --- |
| 1 | O1-C2-N3-C4 -1°; C2-N3-C4-C5 0°; O1-C2-C9-C10 -27°; C2 on C9 equatorial; C13 on C12 equatorial; N15 on C16 equatorial | 0.0 |
| 2 | O1-C2-N3-C4 2°; C2-N3-C4-C5 -3°; O1-C2-C9-C10 -80°; C2 on C9 equatorial; C13 on C12 equatorial; N15 on C16 equatorial | 0.8 |
| 3 | O1-C2-N3-C4 0°; C2-N3-C4-C5 -1°; O1-C2-C9-C10 -82°; C2 on C9 equatorial; C13 on C12 equatorial; N15 on C16 equatorial | 5.7 |

## O=C(Nc1cnsn1)[C@@H]1CC[C@H]2CCN[C@H]2N1

| conformer | shape | energy above the lowest (kJ/mol) |
| --- | --- | --- |
| 1 | O1-C2-N3-C4 -1°; C2-N3-C4-C5 0°; O1-C2-C9-C10 -82°; C2 on C9 equatorial; C13 on C12 equatorial; N15 on C16 axial | 0.0 |
| 2 | O1-C2-N3-C4 0°; C2-N3-C4-C5 0°; O1-C2-C9-C10 -38°; hydrogen bond N3-H···N17 2.11 Å | 7.2 |
| 3 | O1-C2-N3-C4 -1°; C2-N3-C4-C5 1°; O1-C2-C9-C10 -29° | 13.8 |

## O=C(Nc1cnsn1)Nc1ccccc1C(=O)CCO

| conformer | shape | energy above the lowest (kJ/mol) |
| --- | --- | --- |
| 1 | O1-C2-N3-C4 0°; C2-N3-C4-C5 0°; O1-C2-N9-C10 0°; C2-N9-C10-C11 1°; C14-C15-C16-O17 179°; hydrogen bond N9-H···O17 1.75 Å | 0.0 |
| 2 | O1-C2-N3-C4 174°; C2-N3-C4-C5 -180°; O1-C2-N9-C10 -2°; C2-N9-C10-C11 -16°; C14-C15-C16-O17 -178°; hydrogen bond N9-H···N8 2.06 Å; hydrogen bond N9-H···O17 1.87 Å; hydrogen bond O20-H···O17 2.16 Å | 1.5 |
| 3 | O1-C2-N3-C4 0°; C2-N3-C4-C5 -1°; O1-C2-N9-C10 0°; C2-N9-C10-C11 -3°; C14-C15-C16-O17 -178°; hydrogen bond N9-H···O17 1.75 Å | 3.4 |
| 4 | O1-C2-N3-C4 0°; C2-N3-C4-C5 -1°; O1-C2-N9-C10 0°; C2-N9-C10-C11 0°; C14-C15-C16-O17 179°; hydrogen bond N9-H···O17 1.74 Å | 5.0 |
| 5 | O1-C2-N3-C4 -1°; C2-N3-C4-C5 1°; O1-C2-N9-C10 -1°; C2-N9-C10-C11 12°; C14-C15-C16-O17 163°; hydrogen bond N9-H···O17 1.76 Å | 6.5 |